## Bond lengths and angles, calculated (gas phase, atoms numbered as in the SMILES, hydrogens last)

### N#Cc1cccc(Cl)n1

bond	length (Å)
N1#C2	1.157
C2-C3	1.442
C3:C4	1.388
C4:C5	1.391
C5:C6	1.383
C6:C7	1.396
C7-Cl8	1.726
C7:N9	1.316
N9:C3	1.341

angle	value (degrees)
N1-C2-C3	177.6
C2-C3-C4	119.6
C2-C3-N9	116.3
C4-C3-N9	124.1
C3-C4-C5	117.8
C4-C5-C6	119.2
C5-C6-C7	117.6
C6-C7-Cl8	118.6
C6-C7-N9	124.8
Cl8-C7-N9	116.6
C7-N9-C3	116.5

### NC(=O)c1cccc(Br)n1

bond	length (Å)
N1-C2	1.347
C2=O3	1.218
C2-C4	1.505
C4:C5	1.386
C5:C6	1.390
C6:C7	1.386
C7:C8	1.392
C8-Br9	1.892
C8:N10	1.316
N10:C4	1.341

angle	value (degrees)
N1-C2-O3	124.7
N1-C2-C4	114.2
O3-C2-C4	121.1
C2-C4-C5	119.3
C2-C4-N10	117.2
C5-C4-N10	123.4
C4-C5-C6	118.1
C5-C6-C7	119.3
C6-C7-C8	117.4
C7-C8-Br9	118.7
C7-C8-N10	124.6
Br9-C8-N10	116.7
C8-N10-C4	117.2

### NC(=O)c1cccc(C(N)=O)n1

bond	length (Å)
N1-C2	1.349
C2=O3	1.217
C2-C4	1.506
C4:C5	1.390
C5:C6	1.387
C6:C7	1.387
C7:C8	1.390
C8-C9	1.506
C9-N10	1.349
C9=O11	1.217
C8:N12	1.336
N12:C4	1.336

angle	value (degrees)
N1-C2-O3	124.2
N1-C2-C4	114.7
O3-C2-C4	121.1
C2-C4-C5	118.4
C2-C4-N12	118.2
C5-C4-N12	123.4
C4-C5-C6	118.5
C5-C6-C7	118.8
C6-C7-C8	118.5
C7-C8-C9	118.4
C7-C8-N12	123.4
C9-C8-N12	118.2
C8-C9-N10	114.7
C8-C9-O11	121.2

### NC(=O)c1cccc(Cc2ccccc2)n1

bond	length (Å)
N1-C2	1.348
C2=O3	1.218
C2-C4	1.506
C4:C5	1.389
C5:C6	1.386
C6:C7	1.389
C7:C8	1.394
C8-C9	1.512
C9-C10	1.502
C10:C11	1.395
C11:C12	1.389
C12:C13	1.392
C13:C14	1.390
C14:C15	1.391
C8:N16	1.338
N16:C4	1.336
C15:C10	1.393

angle	value (degrees)
N1-C2-O3	124.4
N1-C2-C4	114.1
O3-C2-C4	121.5
C2-C4-C5	118.9
C2-C4-N16	117.4
C5-C4-N16	123.7
C4-C5-C6	117.7
C5-C6-C7	119.1
C6-C7-C8	119.1
C7-C8-C9	122.7
C7-C8-N16	121.9
C9-C8-N16	115.4
C8-C9-C10	114.6
C9-C10-C11	120.3

### NC(=O)c1cccc(F)n1

bond	length (Å)
N1-C2	1.348
C2=O3	1.217
C2-C4	1.505
C4:C5	1.384
C5:C6	1.393
C6:C7	1.384
C7:C8	1.390
C8-F9	1.333
C8:N10	1.306
N10:C4	1.343

angle	value (degrees)
N1-C2-O3	124.6
N1-C2-C4	114.2
O3-C2-C4	121.2
C2-C4-C5	119.4
C2-C4-N10	117.3
C5-C4-N10	123.4
C4-C5-C6	118.1
C5-C6-C7	119.3
C6-C7-C8	116.8
C7-C8-F9	118.3
C7-C8-N10	125.7
F9-C8-N10	116.0
C8-N10-C4	116.7

### NCc1cccc(C(=O)O)n1

bond	length (Å)
N1-C2	1.457
C2-C3	1.507
C3:C4	1.393
C4:C5	1.389
C5:C6	1.388
C6:C7	1.386
C7-C8	1.503
C8=O9	1.201
C8-O10	1.335
C7:N11	1.335
N11:C3	1.336

angle	value (degrees)
N1-C2-C3	111.9
C2-C3-C4	122.4
C2-C3-N11	115.8
C4-C3-N11	121.8
C3-C4-C5	119.1
C4-C5-C6	119.3
C5-C6-C7	117.5
C6-C7-C8	120.5
C6-C7-N11	123.9
C8-C7-N11	115.6
C7-C8-O9	123.1
C7-C8-O10	113.7
O9-C8-O10	123.1
C7-N11-C3	118.4